Computed reaction enthalpies from bond strengths (gas phase, 298.15 K, bond dissociation enthalpies in kJ/mol, machine-learned potential, ±3 kJ/mol)

C#Cc1cccc(S(=O)(=O)NCS(C)(=O)=O)c1 + chlorine, ClCl -> C#Cc1cccc(S(=O)(=O)NCS(=O)(=O)CCl)c1 + hydrogen chloride, Cl; broken C-H in C#Cc1cccc(S(=O)(=O)NCS(C)(=O)=O)c1 437.9, Cl-Cl in chlorine, ClCl 242.0; formed C-Cl in C#Cc1cccc(S(=O)(=O)NCS(=O)(=O)CCl)c1 343.4, H-Cl in hydrogen chloride, Cl 431.1; ΔH 679.9 - 774.5 = -94.6 kJ/mol